Relaxed molecules: calculated positions (Å); atoms in the order of the SMILES, hydrogens last

| atom | x (Å) | y (Å) | z (Å) |
| --- | --- | --- | --- |
| C1 | -1.60 | -0.67 | -0.80 |
| C2 | -0.79 | 0.37 | -0.97 |
| C3 | -0.08 | 1.05 | 0.13 |
| O4 | -0.22 | 0.50 | 1.44 |
| C5 | 1.07 | 0.43 | 0.80 |
| N6 | 1.59 | -0.80 | 0.38 |
| H7 | -1.78 | -1.07 | 0.19 |
| H8 | -2.10 | -1.13 | -1.64 |
| H9 | -0.63 | 0.78 | -1.96 |
| H10 | -0.11 | 2.14 | 0.09 |
| H11 | 1.80 | 1.08 | 1.26 |
| H12 | 0.88 | -1.36 | -0.08 |
| H13 | 1.97 | -1.33 | 1.16 |

Bonds of each atom but hydrogen, with their lengths:
C1: C2 1.33, H7 1.08, H8 1.08
C2: C1 1.33, C3 1.48, H9 1.08
C3: C2 1.48, O4 1.43, C5 1.47, H10 1.09
O4: C3 1.43, C5 1.44
C5: C3 1.47, O4 1.44, N6 1.40, H11 1.08
N6: C5 1.40, H12 1.01, H13 1.02

Double bond: C1=C2

SMILES: C=C[C@H]1O[C@H]1N


| atom | x (Å) | y (Å) | z (Å) |
| --- | --- | --- | --- |
| N1 | 2.71 | -0.66 | -4.77 |
| C2 | 2.00 | -0.73 | -3.86 |
| C3 | 1.11 | -0.81 | -2.73 |
| C4 | 1.62 | -0.69 | -1.44 |
| C5 | 0.76 | -0.77 | -0.35 |
| C6 | -0.61 | -0.96 | -0.54 |
| C7 | -1.56 | -1.05 | 0.58 |
| C8 | -1.56 | -0.31 | 1.70 |
| C9 | -0.67 | 0.81 | 1.97 |
| N10 | -0.66 | 1.35 | 3.12 |
| C11 | 0.19 | 2.46 | 3.33 |
| F12 | 1.07 | 2.71 | 2.31 |
| F13 | 0.95 | 2.22 | 4.43 |
| C14 | -1.10 | -1.11 | -1.85 |
| C15 | -0.25 | -1.02 | -2.94 |
| H16 | 2.68 | -0.55 | -1.29 |
| H17 | 1.16 | -0.72 | 0.65 |
| H18 | -2.34 | -1.80 | 0.48 |
| H19 | -2.28 | -0.52 | 2.48 |
| H20 | -0.05 | 1.18 | 1.15 |
| H21 | -0.38 | 3.37 | 3.50 |
| H22 | -2.16 | -1.28 | -2.00 |
| H23 | -0.63 | -1.12 | -3.94 |

Bonds of each atom but hydrogen, with their lengths:
N1: C2 1.16
C2: N1 1.16, C3 1.44
C3: C2 1.44, C4 1.39, C15 1.39
C4: C3 1.39, C5 1.39, H16 1.08
C5: C4 1.39, C6 1.40, H17 1.08
C6: C5 1.40, C7 1.47, C14 1.41
C7: C6 1.47, C8 1.34, H18 1.09
C8: C7 1.34, C9 1.46, H19 1.08
C9: C8 1.46, N10 1.27, H20 1.09
N10: C9 1.27, C11 1.41
C11: N10 1.41, F12 1.37, F13 1.36, H21 1.09
F12: C11 1.37
F13: C11 1.36
C14: C6 1.41, C15 1.39, H22 1.08
C15: C3 1.39, C14 1.39, H23 1.07

Double bonds: C7=C8, C9=N10
Triple bond: N1#C2
Aromatic bonds: C3:C4, C3:C15, C4:C5, C5:C6, C6:C14, C14:C15

C7=C8 Z: C6 and C9 on the same side
C9=N10 E: C8 and C11 on opposite sides

SMILES: N#Cc1ccc(/C=C\C=N\C(F)F)cc1


| atom | x (Å) | y (Å) | z (Å) |
| --- | --- | --- | --- |
| C1 | 1.51 | 0.36 | -1.62 |
| C2 | 0.61 | -0.16 | -0.51 |
| C3 | -0.33 | -1.27 | -1.04 |
| B4 | -0.40 | 0.89 | 0.07 |
| C5 | -1.04 | 0.78 | 1.49 |
| N6 | -0.65 | -0.38 | 2.29 |
| H7 | 2.19 | 1.13 | -1.27 |
| H8 | 0.91 | 0.78 | -2.43 |
| H9 | 2.12 | -0.45 | -2.04 |
| H10 | 1.22 | -0.61 | 0.28 |
| H11 | -1.01 | -0.87 | -1.79 |
| H12 | -0.92 | -1.71 | -0.23 |
| H13 | 0.25 | -2.05 | -1.51 |
| H14 | -0.77 | 1.78 | -0.63 |
| H15 | -0.88 | 1.75 | 1.99 |
| H16 | -2.13 | 0.75 | 1.34 |
| H17 | -1.03 | -0.32 | 3.23 |
| H18 | 0.36 | -0.41 | 2.39 |

Bonds of each atom but hydrogen, with their lengths:
C1: C2 1.52, H7 1.09, H8 1.09, H9 1.10
C2: C1 1.52, C3 1.55, B4 1.57, H10 1.09
C3: C2 1.55, H11 1.09, H12 1.09, H13 1.08
B4: C2 1.57, C5 1.56, H14 1.19
C5: B4 1.56, N6 1.46, H15 1.10, H16 1.10
N6: C5 1.46, H17 1.02, H18 1.02

SMILES: CC(C)BCN


| atom | x (Å) | y (Å) | z (Å) |
| --- | --- | --- | --- |
| O1 | 3.35 | 0.10 | -0.93 |
| C2 | 2.71 | 0.87 | 0.06 |
| C3 | 2.98 | 2.34 | -0.15 |
| C4 | 4.25 | 2.80 | -0.68 |
| O5 | 3.09 | 2.71 | -1.53 |
| C6 | 1.20 | 0.61 | 0.06 |
| O7 | 0.67 | 1.38 | 1.13 |
| C8 | 0.89 | -0.88 | 0.24 |
| C9 | -0.59 | -1.12 | 0.22 |
| C10 | -1.27 | -1.21 | -1.00 |
| C11 | -2.65 | -1.37 | -1.03 |
| C12 | -3.36 | -1.44 | 0.16 |
| C13 | -4.85 | -1.63 | 0.16 |
| F14 | -5.46 | -0.66 | 0.86 |
| F15 | -5.37 | -1.61 | -1.07 |
| F16 | -5.20 | -2.79 | 0.72 |
| C17 | -2.70 | -1.36 | 1.38 |
| C18 | -1.32 | -1.20 | 1.40 |
| H19 | 3.29 | 0.63 | -1.74 |
| H20 | 3.11 | 0.56 | 1.03 |
| H21 | 2.38 | 3.02 | 0.45 |
| H22 | 4.57 | 3.82 | -0.48 |
| H23 | 5.02 | 2.08 | -0.90 |
| H24 | 0.79 | 0.95 | -0.90 |
| H25 | -0.28 | 1.22 | 1.17 |
| H26 | 1.39 | -1.43 | -0.56 |
| H27 | 1.32 | -1.21 | 1.19 |
| H28 | -0.72 | -1.15 | -1.92 |
| H29 | -3.17 | -1.44 | -1.98 |
| H30 | -3.26 | -1.42 | 2.30 |
| H31 | -0.81 | -1.15 | 2.35 |

Bonds of each atom but hydrogen, with their lengths:
O1: C2 1.41, H19 0.97
C2: O1 1.41, C3 1.51, C6 1.53, H20 1.09
C3: C2 1.51, C4 1.45, O5 1.43, H21 1.09
C4: C3 1.45, O5 1.44, H22 1.09, H23 1.08
O5: C3 1.43, C4 1.44
C6: C2 1.53, O7 1.42, C8 1.53, H24 1.10
O7: C6 1.42, H25 0.96
C8: C6 1.53, C9 1.50, H26 1.09, H27 1.09
C9: C8 1.50, C10 1.40, C18 1.39
C10: C9 1.40, C11 1.39, H28 1.07
C11: C10 1.39, C12 1.39, H29 1.09
C12: C11 1.39, C13 1.50, C17 1.39
C13: C12 1.50, F14 1.34, F15 1.34, F16 1.33
F14: C13 1.34
F15: C13 1.34
F16: C13 1.33
C17: C12 1.39, C18 1.39, H30 1.08
C18: C9 1.39, C17 1.39, H31 1.08

Aromatic bonds: C9:C10, C9:C18, C10:C11, C11:C12, C12:C17, C17:C18

C2 [C@@H]: H20, C3, C6 clockwise seen from O1
C6 [C@H]: H24, O7, C8 anticlockwise seen from C2

SMILES: O[C@@H]([C@H]1CO1)[C@H](O)Cc1ccc(C(F)(F)F)cc1


| atom | x (Å) | y (Å) | z (Å) |
| --- | --- | --- | --- |
| F1 | -1.11 | 2.05 | 1.58 |
| C2 | -1.49 | 1.87 | 0.26 |
| C3 | -1.11 | 0.47 | -0.18 |
| C4 | 0.38 | 0.20 | -0.12 |
| Cl5 | 1.25 | 1.24 | -1.30 |
| C6 | 0.70 | -1.22 | -0.44 |
| C7 | 1.78 | -1.92 | 0.25 |
| O8 | 0.41 | -2.14 | 0.61 |
| H9 | -2.57 | 2.01 | 0.20 |
| H10 | -0.98 | 2.62 | -0.34 |
| H11 | -1.47 | 0.31 | -1.20 |
| H12 | -1.60 | -0.25 | 0.47 |
| H13 | 0.77 | 0.46 | 0.86 |
| H14 | 0.41 | -1.56 | -1.43 |
| H15 | 2.27 | -2.76 | -0.23 |
| H16 | 2.37 | -1.38 | 0.98 |

Bonds of each atom but hydrogen, with their lengths:
F1: C2 1.39
C2: F1 1.39, C3 1.52, H9 1.09, H10 1.09
C3: C2 1.52, C4 1.52, H11 1.09, H12 1.09
C4: C3 1.52, Cl5 1.80, C6 1.49, H13 1.09
Cl5: C4 1.80
C6: C4 1.49, C7 1.46, O8 1.43, H14 1.09
C7: C6 1.46, O8 1.43, H15 1.08, H16 1.08
O8: C6 1.43, C7 1.43

C4 [C@H]: H13, Cl5, C6 anticlockwise seen from C3

SMILES: FCC[C@H](Cl)[C@H]1CO1


| atom | x (Å) | y (Å) | z (Å) |
| --- | --- | --- | --- |
| C1 | 3.04 | 2.33 | -1.27 |
| C2 | 1.76 | 1.89 | -0.62 |
| O3 | 1.70 | 1.62 | 0.57 |
| N4 | 0.67 | 1.82 | -1.43 |
| C5 | -0.58 | 1.29 | -0.97 |
| C6 | -0.65 | -0.22 | -1.09 |
| O7 | 0.16 | -0.93 | -1.60 |
| O8 | -1.81 | -0.65 | -0.55 |
| C9 | -1.99 | -2.05 | -0.41 |
| O10 | -2.74 | -2.61 | -1.13 |
| C11 | -1.22 | -2.62 | 0.75 |
| C12 | -1.40 | -1.83 | 2.05 |
| C13 | -0.74 | -0.48 | 2.02 |
| O14 | -1.27 | 0.56 | 2.34 |
| O15 | 0.52 | -0.57 | 1.58 |
| H16 | 2.88 | 2.78 | -2.25 |
| H17 | 3.68 | 1.46 | -1.38 |
| H18 | 3.54 | 3.04 | -0.62 |
| H19 | 0.82 | 1.91 | -2.42 |
| H20 | -0.73 | 1.56 | 0.07 |
| H21 | -1.40 | 1.72 | -1.54 |
| H22 | -1.57 | -3.65 | 0.87 |
| H23 | -0.17 | -2.64 | 0.47 |
| H24 | -0.94 | -2.41 | 2.85 |
| H25 | -2.45 | -1.69 | 2.29 |
| H26 | 0.90 | 0.33 | 1.44 |

Bonds of each atom but hydrogen, with their lengths:
C1: C2 1.50, H16 1.09, H17 1.09, H18 1.08
C2: C1 1.50, O3 1.22, N4 1.36
O3: C2 1.22
N4: C2 1.36, C5 1.43, H19 1.01
C5: N4 1.43, C6 1.52, H20 1.08, H21 1.09
C6: C5 1.52, O7 1.19, O8 1.35
O7: C6 1.19
O8: C6 1.35, C9 1.42
C9: O8 1.42, O10 1.18, C11 1.50
O10: C9 1.18
C11: C9 1.50, C12 1.53, H22 1.09, H23 1.09
C12: C11 1.53, C13 1.50, H24 1.09, H25 1.09
C13: C12 1.50, O14 1.21, O15 1.34
O14: C13 1.21
O15: C13 1.34, H26 0.99

Double bonds: C2=O3, C6=O7, C9=O10, C13=O14

SMILES: CC(=O)NCC(=O)OC(=O)CCC(=O)O


| atom | x (Å) | y (Å) | z (Å) |
| --- | --- | --- | --- |
| C1 | 0.02 | 2.60 | 2.57 |
| C2 | -0.68 | 2.39 | 1.46 |
| C3 | -1.45 | 1.14 | 1.17 |
| C4 | -0.92 | 0.38 | -0.05 |
| C5 | 0.55 | -0.01 | 0.07 |
| N6 | 0.97 | -0.92 | -0.97 |
| C7 | 0.64 | -2.24 | -0.90 |
| C8 | 1.08 | -3.09 | -2.06 |
| O9 | 0.04 | -2.70 | 0.06 |
| N10 | -1.24 | 1.21 | -1.24 |
| O11 | -0.29 | 1.50 | -1.93 |
| H12 | 0.55 | 3.53 | 2.73 |
| H13 | 0.06 | 1.86 | 3.36 |
| H14 | -0.70 | 3.16 | 0.69 |
| H15 | -2.50 | 1.38 | 0.98 |
| H16 | -1.41 | 0.47 | 2.03 |
| H17 | -1.52 | -0.52 | -0.18 |
| H18 | 0.70 | -0.49 | 1.03 |
| H19 | 1.18 | 0.88 | 0.02 |
| H20 | 1.35 | -0.55 | -1.82 |
| H21 | 1.81 | -3.82 | -1.71 |
| H22 | 0.22 | -3.64 | -2.44 |
| H23 | 1.53 | -2.51 | -2.87 |

Bonds of each atom but hydrogen, with their lengths:
C1: C2 1.33, H12 1.08, H13 1.08
C2: C1 1.33, C3 1.50, H14 1.09
C3: C2 1.50, C4 1.53, H15 1.09, H16 1.09
C4: C3 1.53, C5 1.53, N10 1.49, H17 1.09
C5: C4 1.53, N6 1.44, H18 1.08, H19 1.09
N6: C5 1.44, C7 1.36, H20 1.00
C7: N6 1.36, C8 1.50, O9 1.22
C8: C7 1.50, H21 1.09, H22 1.09, H23 1.09
O9: C7 1.22
N10: C4 1.49, O11 1.21
O11: N10 1.21

Double bonds: C1=C2, C7=O9, N10=O11

C4 [C@H]: H17, C5, N10 anticlockwise seen from C3

SMILES: C=CC[C@H](CNC(C)=O)N=O


| atom | x (Å) | y (Å) | z (Å) |
| --- | --- | --- | --- |
| C1 | 2.00 | -0.51 | -2.32 |
| C2 | 1.50 | -1.35 | -1.41 |
| C3 | 1.50 | -1.14 | 0.08 |
| C4 | 2.07 | 0.18 | 0.57 |
| C5 | 0.90 | 1.17 | 0.50 |
| C6 | -0.30 | 0.35 | 0.99 |
| N7 | -1.60 | 0.87 | 0.62 |
| C8 | -2.67 | 0.38 | 1.48 |
| C9 | -1.94 | 0.66 | -0.78 |
| C10 | 0.03 | -1.08 | 0.52 |
| O11 | -0.75 | -2.00 | 0.47 |
| H12 | 1.94 | -0.75 | -3.38 |
| H13 | 2.48 | 0.41 | -2.05 |
| H14 | 1.01 | -2.26 | -1.74 |
| H15 | 1.96 | -2.02 | 0.54 |
| H16 | 2.38 | 0.07 | 1.61 |
| H17 | 2.94 | 0.51 | 0.01 |
| H18 | 1.04 | 2.06 | 1.10 |
| H19 | 0.73 | 1.48 | -0.53 |
| H20 | -0.26 | 0.31 | 2.08 |
| H21 | -2.85 | -0.70 | 1.36 |
| H22 | -2.42 | 0.58 | 2.52 |
| H23 | -3.59 | 0.91 | 1.23 |
| H24 | -1.13 | 1.01 | -1.42 |
| H25 | -2.14 | -0.39 | -1.02 |
| H26 | -2.83 | 1.25 | -1.02 |

Bonds of each atom but hydrogen, with their lengths:
C1: C2 1.34, H12 1.09, H13 1.07
C2: C1 1.34, C3 1.50, H14 1.08
C3: C2 1.50, C4 1.52, C10 1.54, H15 1.09
C4: C3 1.52, C5 1.53, H16 1.09, H17 1.09
C5: C4 1.53, C6 1.53, H18 1.08, H19 1.09
C6: C5 1.53, N7 1.45, C10 1.54, H20 1.09
N7: C6 1.45, C8 1.46, C9 1.46
C8: N7 1.46, H21 1.10, H22 1.09, H23 1.09
C9: N7 1.46, H24 1.09, H25 1.10, H26 1.09
C10: C3 1.54, C6 1.54, O11 1.21
O11: C10 1.21

Double bonds: C1=C2, C10=O11

C6 [C@@H]: H20, N7, C10 clockwise seen from C5

SMILES: C=C[C@H]1CC[C@@H](N(C)C)C1=O